## Reaction enthalpies from bond strengths, computed (isolated molecules, 298.15 K, bond dissociation enthalpies in kJ/mol, from a machine-learned potential, ±1.8 kJ/mol)

CC=CON=O + [H][H] (hydrogen) → C (methane) + C=CON=O: ΔH -45 kJ/mol
  broken: C-C in CC=CON=O 437, H-H in [H][H] (hydrogen) 435
  formed: C-H in C (methane) 438, C-H in C=CON=O 479